Computed enthalpies of homolysis of CC(O)c1ccc(Cl)cc1 (gas phase, 298.15 K, from a machine-learned potential, ±0.5 kcal/mol):

bond: radicals formed, enthalpy of homolysis (kcal/mol)
C-C: [CH3] + O[CH]c1ccc(Cl)cc1, 75.3
C-H: C[C](O)c1ccc(Cl)cc1 + [H], 83.3
C-O: C[CH]c1ccc(Cl)cc1 + [OH], 83.3
C-Cl: CC(O)c1cc[c]cc1 + [Cl], 97.1
C-C: C[CH]O + Clc1cc[c]cc1, 99.9
C-H: [CH2]C(O)c1ccc(Cl)cc1 + [H], 103.2
O-H: CC([O])c1ccc(Cl)cc1 + [H], 106.6
C-H: CC(O)c1[c]cc(Cl)cc1 + [H], 112.8
C-H: CC(O)c1c[c]c(Cl)cc1 + [H], 114.3